**Reaction thermochemistry, computed (isolated molecules, 298.15 K, machine-learned potential, ±4 kJ/mol)**

reaction	reaction enthalpy (kJ/mol)	ΔG (kJ/mol)	log10 K
CS(=O)(=O)c1cc(Cc2ccccc2)on1 + ClCl → O=S(=O)(CCl)c1cc(Cc2ccccc2)on1 + Cl	-91.9	-88.4	15.5
CS(=O)(=O)c1cc(Cc2ccccc2)on1 + O[N+](=O)[O-] → CS(=O)(=O)c1cc(Cc2cccc([N+](=O)[O-])c2)on1 + O	-122.4	-114.8	20.1
CS(=O)(=O)c1cc(F)no1 + ClCl → CS(=O)(=O)c1onc(F)c1Cl + Cl	-86.8	-84.2	14.7
CS(=O)(=O)c1cc(F)no1 + O[N+](=O)[O-] → CS(=O)(=O)c1onc(F)c1[N+](=O)[O-] + O	-61.3	-54.2	9.5